Torsional profiles, calculated (gas phase, the rest relaxed at each angle, atoms numbered as in the SMILES, hydrogens last, ±0.4 kJ/mol)

CC(=O)NC1C=CC=C1

C1-C2-N4-C5 angle (degrees): torsional energy (kJ/mol)
-165: 1
-150: 6
-135: 16
-120: 30
-105: 47
-90: 49
-75: 37
-60: 27
-45: 18
-30: 13
-15: 12
0: 12
15: 12
30: 13
45: 18
60: 27
75: 37
90: 49
105: 47
120: 30
135: 16
150: 6
165: 1
180: 0

O=C(c1ccc(F)cc1)C1CC1

O1-C2-C3-C4 angle (degrees): torsional energy (kJ/mol)
-165: 0
-150: 1
-135: 6
-120: 12
-105: 19
-90: 22
-75: 19
-60: 13
-45: 6
-30: 2
-15: 0
0: 0
15: 0
30: 2
45: 6
60: 13
75: 19
90: 22
105: 19
120: 12
135: 6
150: 1
165: 0
180: 0